Calculated bond dissociation enthalpy by substituent (isolated molecules, 298.15 K, from a machine-learned potential, ±0.5 kcal/mol)

substituent	molecule	product	bond dissociation enthalpy (kcal/mol)
dimethylamino	CN(C)c1nc(O)cs1	CN(C)c1nc(O)[c]s1 + [H]	112.2
amino	Nc1nc(O)cs1	Nc1nc(O)[c]s1 + [H]	114.0
methylthio	CSc1nc(O)cs1	CSc1nc(O)[c]s1 + [H]	116.6
methoxy	COc1nc(O)cs1	COc1nc(O)[c]s1 + [H]	116.7
hydroxy	Oc1csc(O)n1	Oc1[c]sc(O)n1 + [H]	117.7
mercapto	Oc1csc(S)n1	Oc1[c]sc(S)n1 + [H]	118.0
vinyl	C=Cc1nc(O)cs1	C=Cc1nc(O)[c]s1 + [H]	119.9
benzyl	Oc1csc(Cc2ccccc2)n1	Oc1[c]sc(Cc2ccccc2)n1 + [H]	119.9
acetamido	CC(=O)Nc1nc(O)cs1	CC(=O)Nc1nc(O)[c]s1 + [H]	119.9
aminomethyl	NCc1nc(O)cs1	NCc1nc(O)[c]s1 + [H]	120.1
formyl	O=Cc1nc(O)cs1	O=Cc1nc(O)[c]s1 + [H]	120.2
acetyl	CC(=O)c1nc(O)cs1	CC(=O)c1nc(O)[c]s1 + [H]	120.2
tert-butyl	CC(C)(C)c1nc(O)cs1	CC(C)(C)c1nc(O)[c]s1 + [H]	120.2
ethynyl	C#Cc1nc(O)cs1	C#Cc1nc(O)[c]s1 + [H]	120.3
methoxycarbonyl	COC(=O)c1nc(O)cs1	COC(=O)c1nc(O)[c]s1 + [H]	120.3
nitro	O=[N+]([O-])c1nc(O)cs1	O=[N+]([O-])c1nc(O)[c]s1 + [H]	120.4
methyl	Cc1nc(O)cs1	Cc1nc(O)[c]s1 + [H]	120.4
bromo	Oc1csc(Br)n1	Oc1[c]sc(Br)n1 + [H]	120.4
acetoxy	CC(=O)Oc1nc(O)cs1	CC(=O)Oc1nc(O)[c]s1 + [H]	120.4
methylsulfonyl	CS(=O)(=O)c1nc(O)cs1	CS(=O)(=O)c1nc(O)[c]s1 + [H]	120.4
chloro	Oc1csc(Cl)n1	Oc1[c]sc(Cl)n1 + [H]	120.5
phenyl	Oc1csc(-c2ccccc2)n1	Oc1[c]sc(-c2ccccc2)n1 + [H]	120.5
ethyl	CCc1nc(O)cs1	CCc1nc(O)[c]s1 + [H]	120.5
isopropyl	CC(C)c1nc(O)cs1	CC(C)c1nc(O)[c]s1 + [H]	120.5
carbamoyl	NC(=O)c1nc(O)cs1	NC(=O)c1nc(O)[c]s1 + [H]	120.6
cyclopropyl	Oc1csc(C2CC2)n1	Oc1[c]sc(C2CC2)n1 + [H]	120.6
H	Oc1cscn1	Oc1[c]scn1 + [H]	120.7
hydroxymethyl	OCc1nc(O)cs1	OCc1nc(O)[c]s1 + [H]	120.7
carboxy	O=C(O)c1nc(O)cs1	O=C(O)c1nc(O)[c]s1 + [H]	120.8
cyano	N#Cc1nc(O)cs1	N#Cc1nc(O)[c]s1 + [H]	120.8
trifluoromethyl	Oc1csc(C(F)(F)F)n1	Oc1[c]sc(C(F)(F)F)n1 + [H]	120.8
fluoro	Oc1csc(F)n1	Oc1[c]sc(F)n1 + [H]	120.8